Conformers (computed, isolated molecules, atoms numbered as in the SMILES, hydrogens last, ±0.4 kJ/mol):

**Cc1cc(OC(F)(F)F)c(Cc2ncnc(C(N)=O)n2)nn1**

| conformer | shape | ΔE (kJ/mol) |
| --- | --- | --- |
| 1 | C3-C4-O5-C6 -14°; C4-O5-C6-F7 68°; C4-C10-C11-C12 -72°; C10-C11-C12-N13 -172°; N15-C16-C17-N18 3° | 0.00 |
| 2 | C3-C4-O5-C6 8°; C4-O5-C6-F7 -64°; C4-C10-C11-C12 65°; C10-C11-C12-N13 -162°; N15-C16-C17-N18 -176° | 3.12 |
| 3 | C3-C4-O5-C6 16°; C4-O5-C6-F7 173°; C4-C10-C11-C12 64°; C10-C11-C12-N13 -166°; N15-C16-C17-N18 -178° | 3.21 |
| 4 | C3-C4-O5-C6 -9°; C4-O5-C6-F7 65°; C4-C10-C11-C12 -70°; C10-C11-C12-N13 -2°; N15-C16-C17-N18 -178° | 4.67 |

**C[C@@](N)([SiH3])C#N**

| conformer | shape | ΔE (kJ/mol) |
| --- | --- | --- |
| 1 | C1-C2-N3-H10 -57° | 0.00 |
| 2 | C1-C2-N3-H10 57° | 7.16 |

14
C[C@@](N)([SiH3])C#N conformer 1, 0.00 kJ/mol
C -0.5026 0.1624 -1.4053
C -0.1187 0.2271 0.0740
N -1.3126 -0.0321 0.8848
Si 1.1330 -1.1474 0.4817
C 0.4915 1.5362 0.3630
N 0.9769 2.5548 0.6262
H 0.3612 0.3384 -2.0438
H -0.9242 -0.8161 -1.6266
H -1.2507 0.9233 -1.6321
H -2.0409 0.6350 0.6564
H -1.1117 0.0754 1.8709
H 1.3242 -1.1796 1.9431
H 0.5647 -2.4181 0.0029
H 2.4098 -0.8595 -0.1953

14
C[C@@](N)([SiH3])C#N conformer 2, 7.16 kJ/mol
C 1.2991 -0.2069 -0.6256
C -0.1672 0.0625 -0.2593
N -1.0906 -1.0248 -0.6073
Si -0.3748 0.3528 1.6134
C -0.6140 1.2780 -0.9452
N -0.9319 2.2565 -1.4757
H 1.9353 0.6425 -0.3799
H 1.6581 -1.0799 -0.0803
H 1.3867 -0.4060 -1.6941
H -0.7883 -1.8809 -0.1591
H -1.0829 -1.1903 -1.6073
H -1.7417 0.8048 1.9048
H -0.1066 -0.9518 2.2522
H 0.6189 1.3436 2.0634

**O=S(=O)(c1cnoc1)c1[nH]ccc1[C@@H](O)NCc1ccc[nH]1**

| conformer | shape | ΔE (kJ/mol) |
| --- | --- | --- |
| 1 | O1-S2-C4-C5 52°; O1-S2-C9-N10 151°; C12-C13-C14-O15 127°; C13-C14-O15-H29 164°; C13-C14-N16-C17 64°; hydrogen bond N16-H···O1 2.13 Å | 0.00 |
| 2 | O1-S2-C4-C5 30°; O1-S2-C9-N10 -4°; C12-C13-C14-O15 -15°; C13-C14-O15-H29 -85°; C13-C14-N16-C17 167°; hydrogen bond N22-H···O3 2.29 Å | 1.06 |
| 3 | O1-S2-C4-C5 -163°; O1-S2-C9-N10 137°; C12-C13-C14-O15 119°; C13-C14-O15-H29 173°; C13-C14-N16-C17 73°; hydrogen bond N16-H···O1 2.11 Å; hydrogen bond N22-H···O1 2.28 Å | 2.52 |
| 4 | O1-S2-C4-C5 50°; O1-S2-C9-N10 153°; C12-C13-C14-O15 148°; C13-C14-O15-H29 74°; C13-C14-N16-C17 161°; hydrogen bond O15-H···O1 1.99 Å | 4.16 |
| 5 | O1-S2-C4-C5 -11°; O1-S2-C9-N10 18°; C12-C13-C14-O15 -17°; C13-C14-O15-H29 -62°; C13-C14-N16-C17 -60°; hydrogen bond N22-H···O15 2.02 Å | 4.79 |

**[SiH3]c1cc(Cc2ccccc2)on1**

| conformer | shape | ΔE (kJ/mol) |
| --- | --- | --- |
| 1 | C3-C4-C5-C6 5°; C4-C5-C6-C7 89° | 0.00 |
| 2 | C3-C4-C5-C6 -103°; C4-C5-C6-C7 108° | 2.58 |
| 3 | C3-C4-C5-C6 101°; C4-C5-C6-C7 -112° | 3.25 |
| 4 | C3-C4-C5-C6 109°; C4-C5-C6-C7 -71° | 3.33 |
| 5 | C3-C4-C5-C6 -103°; C4-C5-C6-C7 -91° | 3.38 |

**CC(=O)CC[C@@H](C=O)CN**

| conformer | shape | ΔE (kJ/mol) |
| --- | --- | --- |
| 1 | C1-C2-C4-C5 165°; C2-C4-C5-C6 -85°; C4-C5-C6-C7 -67°; C5-C6-C7-O8 -3°; C5-C6-C9-N10 67°; hydrogen bond N10-H···O3 2.15 Å | 0.00 |
| 2 | C1-C2-C4-C5 -159°; C2-C4-C5-C6 81°; C4-C5-C6-C7 -54°; C5-C6-C7-O8 105°; C5-C6-C9-N10 176° | 2.01 |
| 3 | C1-C2-C4-C5 -177°; C2-C4-C5-C6 70°; C4-C5-C6-C7 70°; C5-C6-C7-O8 8°; C5-C6-C9-N10 -58° | 2.09 |
| 4 | C1-C2-C4-C5 165°; C2-C4-C5-C6 -61°; C4-C5-C6-C7 -179°; C5-C6-C7-O8 125°; C5-C6-C9-N10 81° | 2.79 |
| 5 | C1-C2-C4-C5 62°; C2-C4-C5-C6 84°; C4-C5-C6-C7 178°; C5-C6-C7-O8 125°; C5-C6-C9-N10 -54° | 2.92 |

**O=C1NC(=O)[C@@H](CF)[C@@H]1[SiH3]**

| conformer | shape | ΔE (kJ/mol) |
| --- | --- | --- |
| 1 | C4-C6-C7-F8 66° | 0.00 |
| 2 | C4-C6-C7-F8 -180° | 2.42 |
| 3 | C4-C6-C7-F8 -67° | 12.84 |

18
O=C1NC(=O)[C@@H](CF)[C@@H]1[SiH3] conformer 1, 0.00 kJ/mol
O 0.9447 2.6668 0.0447
C 0.8604 1.4661 -0.0037
N 1.9199 0.6099 -0.2656
C 1.5927 -0.7293 -0.2591
O 2.3581 -1.6450 -0.4137
C 0.0858 -0.8275 -0.0417
C -0.2313 -1.7842 1.0842
F 0.2493 -1.2626 2.2761
C -0.3772 0.6192 0.1932
Si -1.7807 1.1897 -0.9266
H 2.8602 0.9421 -0.4079
H -0.3276 -1.2586 -0.9588
H 0.2561 -2.7425 0.9163
H -1.3068 -1.9195 1.1906
H -0.6859 0.7620 1.2315
H -2.2276 2.5437 -0.5713
H -1.3020 1.1432 -2.3218
H -2.8882 0.2265 -0.7664

18
O=C1NC(=O)[C@@H](CF)[C@@H]1[SiH3] conformer 2, 2.42 kJ/mol
O 0.3047 -2.4303 1.3799
C -0.0716 -1.5278 0.6768
N -1.1643 -1.5988 -0.1787
C -1.4510 -0.4259 -0.8444
O -2.3687 -0.2544 -1.6057
C -0.4166 0.6059 -0.4142
C -1.1288 1.7680 0.2465
F -0.1880 2.7059 0.6369
C 0.5329 -0.1515 0.5278
Si 2.3012 -0.2882 -0.1232
H -1.7224 -2.4319 -0.2750
H 0.0745 0.9789 -1.3155
H -1.8227 2.2405 -0.4449
H -1.6635 1.4423 1.1402
H 0.5845 0.3105 1.5155
H 2.8054 1.0770 -0.3525
H 2.2447 -1.0136 -1.4080
H 3.1496 -1.0065 0.8383

18
O=C1NC(=O)[C@@H](CF)[C@@H]1[SiH3] conformer 3, 12.84 kJ/mol
O 2.7805 -0.1601 -0.0206
C 1.6069 -0.1524 -0.2947
N 1.0823 -0.3688 -1.5569
C -0.3022 -0.3361 -1.6223
O -0.9498 -0.4189 -2.6309
C -0.8124 -0.2006 -0.1927
C -1.4298 -1.5043 0.2880
F -2.5802 -1.7894 -0.4090
C 0.4456 0.1234 0.6326
Si 0.4955 1.9153 1.2290
H 1.6611 -0.5027 -2.3703
H -1.5795 0.5741 -0.1695
H -1.6860 -1.4189 1.3444
H -0.7321 -2.3332 0.1531
H 0.5516 -0.5176 1.5108
H 1.6963 2.1584 2.0408
H 0.4767 2.7902 0.0415
H -0.7244 2.1416 2.0265